Calculated enthalpies of homolysis of C=CCC=CC(=O)CO (gas phase, 298.15 K, from a machine-learned potential, ±2 kJ/mol)

bond,radicals formed,enthalpy of homolysis (kJ/mol)
C-C,vinyl radical ([CH]=C) + [CH2]C=CC(=O)CO,347.8
C-C,allyl radical ([CH2]C=C) + [CH]=CC(=O)CO,365.1
C-C,[CH]=CCC=C + O=[C]CO,418.5
C-C,C=CCC=C[C]=O + [CH2]O,344.5
C-O,[CH2]C(=O)C=CCC=C + hydroxyl radical ([OH]),381.1
C-H,[CH]=CCC=CC(=O)CO + hydrogen atom ([H]),465.9
C-H,C=[C]CC=CC(=O)CO + hydrogen atom ([H]),453.1
C-H,C=C[CH]C=CC(=O)CO + hydrogen atom ([H]),306.5
C-H,C=CC[C]=CC(=O)CO + hydrogen atom ([H]),451.6
C-H,C=CCC=[C]C(=O)CO + hydrogen atom ([H]),460.8
C-H,C=CCC=CC(=O)[CH]O + hydrogen atom ([H]),334.6
O-H,C=CCC=CC(=O)C[O] + hydrogen atom ([H]),453.9